Computed torsional profiles (gas phase, the rest relaxed at each angle, atoms numbered as in the SMILES, hydrogens last, ±0.004 eV):

**C=C[C@@H]1N[C@@H]1S(C)(=O)=O**

{"n4_c5_s6_c7_angle_degrees": 0, "torsional_energy_ev": 0.296}
{"n4_c5_s6_c7_angle_degrees": 30, "torsional_energy_ev": 0.244}
{"n4_c5_s6_c7_angle_degrees": 60, "torsional_energy_ev": 0.094}
{"n4_c5_s6_c7_angle_degrees": 90, "torsional_energy_ev": 0.020}
{"n4_c5_s6_c7_angle_degrees": 120, "torsional_energy_ev": 0.086}
{"n4_c5_s6_c7_angle_degrees": 150, "torsional_energy_ev": 0.220}
{"n4_c5_s6_c7_angle_degrees": 180, "torsional_energy_ev": 0.144}
{"n4_c5_s6_c7_angle_degrees": 210, "torsional_energy_ev": 0.019}
{"n4_c5_s6_c7_angle_degrees": 240, "torsional_energy_ev": 0.059}
{"n4_c5_s6_c7_angle_degrees": 270, "torsional_energy_ev": 0.301}
{"n4_c5_s6_c7_angle_degrees": 300, "torsional_energy_ev": 0.348}
{"n4_c5_s6_c7_angle_degrees": 330, "torsional_energy_ev": 0.363}

**COc1ccc([C@@H](C)Br)cc1**

{"c5_c6_c7_c8_angle_degrees": 0, "torsional_energy_ev": 0.042}
{"c5_c6_c7_c8_angle_degrees": 30, "torsional_energy_ev": 0.103}
{"c5_c6_c7_c8_angle_degrees": 60, "torsional_energy_ev": 0.089}
{"c5_c6_c7_c8_angle_degrees": 90, "torsional_energy_ev": 0.038}
{"c5_c6_c7_c8_angle_degrees": 120, "torsional_energy_ev": 0.006}
{"c5_c6_c7_c8_angle_degrees": 150, "torsional_energy_ev": 0.011}
{"c5_c6_c7_c8_angle_degrees": 180, "torsional_energy_ev": 0.036}
{"c5_c6_c7_c8_angle_degrees": 210, "torsional_energy_ev": 0.112}
{"c5_c6_c7_c8_angle_degrees": 240, "torsional_energy_ev": 0.103}
{"c5_c6_c7_c8_angle_degrees": 270, "torsional_energy_ev": 0.049}
{"c5_c6_c7_c8_angle_degrees": 300, "torsional_energy_ev": 0.000}
{"c5_c6_c7_c8_angle_degrees": 330, "torsional_energy_ev": 0.011}

**C[Si](C)(C)C1C=CC=CC=C1**

{"c1_si2_c5_c6_angle_degrees": 0, "torsional_energy_ev": 0.048}
{"c1_si2_c5_c6_angle_degrees": 30, "torsional_energy_ev": 0.031}
{"c1_si2_c5_c6_angle_degrees": 60, "torsional_energy_ev": 0.000}
{"c1_si2_c5_c6_angle_degrees": 90, "torsional_energy_ev": 0.026}
{"c1_si2_c5_c6_angle_degrees": 120, "torsional_energy_ev": 0.049}
{"c1_si2_c5_c6_angle_degrees": 150, "torsional_energy_ev": 0.026}
{"c1_si2_c5_c6_angle_degrees": 180, "torsional_energy_ev": 0.002}
{"c1_si2_c5_c6_angle_degrees": 210, "torsional_energy_ev": 0.026}
{"c1_si2_c5_c6_angle_degrees": 240, "torsional_energy_ev": 0.049}
{"c1_si2_c5_c6_angle_degrees": 270, "torsional_energy_ev": 0.026}
{"c1_si2_c5_c6_angle_degrees": 300, "torsional_energy_ev": 0.000}
{"c1_si2_c5_c6_angle_degrees": 330, "torsional_energy_ev": 0.031}

**OC1C=CC=CC=C1**

{"h9_o1_c2_c3_angle_degrees": 0, "torsional_energy_ev": 0.070}
{"h9_o1_c2_c3_angle_degrees": 30, "torsional_energy_ev": 0.034}
{"h9_o1_c2_c3_angle_degrees": 60, "torsional_energy_ev": 0.000}
{"h9_o1_c2_c3_angle_degrees": 90, "torsional_energy_ev": 0.028}
{"h9_o1_c2_c3_angle_degrees": 120, "torsional_energy_ev": 0.068}
{"h9_o1_c2_c3_angle_degrees": 150, "torsional_energy_ev": 0.070}
{"h9_o1_c2_c3_angle_degrees": 180, "torsional_energy_ev": 0.079}
{"h9_o1_c2_c3_angle_degrees": 210, "torsional_energy_ev": 0.070}
{"h9_o1_c2_c3_angle_degrees": 240, "torsional_energy_ev": 0.068}
{"h9_o1_c2_c3_angle_degrees": 270, "torsional_energy_ev": 0.028}
{"h9_o1_c2_c3_angle_degrees": 300, "torsional_energy_ev": 0.000}
{"h9_o1_c2_c3_angle_degrees": 330, "torsional_energy_ev": 0.034}

**O=C[C@@H]1C=N1**

{"o1_c2_c3_c4_angle_degrees": 0, "torsional_energy_ev": 0.056}
{"o1_c2_c3_c4_angle_degrees": 30, "torsional_energy_ev": 0.050}
{"o1_c2_c3_c4_angle_degrees": 60, "torsional_energy_ev": 0.130}
{"o1_c2_c3_c4_angle_degrees": 90, "torsional_energy_ev": 0.270}
{"o1_c2_c3_c4_angle_degrees": 120, "torsional_energy_ev": 0.350}
{"o1_c2_c3_c4_angle_degrees": 150, "torsional_energy_ev": 0.207}
{"o1_c2_c3_c4_angle_degrees": 180, "torsional_energy_ev": 0.050}
{"o1_c2_c3_c4_angle_degrees": 210, "torsional_energy_ev": 0.000}
{"o1_c2_c3_c4_angle_degrees": 240, "torsional_energy_ev": 0.068}
{"o1_c2_c3_c4_angle_degrees": 270, "torsional_energy_ev": 0.208}
{"o1_c2_c3_c4_angle_degrees": 300, "torsional_energy_ev": 0.257}
{"o1_c2_c3_c4_angle_degrees": 330, "torsional_energy_ev": 0.156}